Conformers (computed, gas phase, atoms numbered as in the SMILES, hydrogens last, ±0.1 kcal/mol)

**C=C[C@H](OC)O/C=C/[SiH3]**

conformer: shape, energy above the lowest (kcal/mol)
1: C1-C2-C3-O4 -7°; C2-C3-O4-C5 172°; C2-C3-O6-C7 62°; C3-O6-C7-C8 178°, 0.00
2: C1-C2-C3-O4 131°; C2-C3-O4-C5 -60°; C2-C3-O6-C7 -171°; C3-O6-C7-C8 -176°, 0.58
3: C1-C2-C3-O4 -122°; C2-C3-O4-C5 173°; C2-C3-O6-C7 -86°; C3-O6-C7-C8 6°, 1.21
4: C1-C2-C3-O4 -12°; C2-C3-O4-C5 171°; C2-C3-O6-C7 -84°; C3-O6-C7-C8 5°, 1.59

**C=C[C@H](OC)O/C=C\[SiH3]**

1: C1-C2-C3-O4 -8°; C2-C3-O4-C5 172°; C2-C3-O6-C7 63°; C3-O6-C7-C8 167°, 0.00
2: C1-C2-C3-O4 142°; C2-C3-O4-C5 172°; C2-C3-O6-C7 68°; C3-O6-C7-C8 177°, 0.33
3: C1-C2-C3-O4 -132°; C2-C3-O4-C5 173°; C2-C3-O6-C7 64°; C3-O6-C7-C8 -171°, 1.19
4: C1-C2-C3-O4 -100°; C2-C3-O4-C5 -55°; C2-C3-O6-C7 -173°; C3-O6-C7-C8 -167°, 1.34
5: C1-C2-C3-O4 -127°; C2-C3-O4-C5 173°; C2-C3-O6-C7 -77°; C3-O6-C7-C8 -172°, 1.77

**CC(=O)O[C@H](Cc1ccc(N)cc1)C(N)=O**

1: C1-C2-O4-C5 177°; C2-O4-C5-C6 -77°; O4-C5-C6-C7 -53°; C5-C6-C7-C8 -83°; C9-C10-N11-H25 -27°, 0.00
2: C1-C2-O4-C5 178°; C2-O4-C5-C6 -79°; O4-C5-C6-C7 -55°; C5-C6-C7-C8 94°; C9-C10-N11-H25 -28°, 0.22
3: C1-C2-O4-C5 171°; C2-O4-C5-C6 -147°; O4-C5-C6-C7 62°; C5-C6-C7-C8 84°; C9-C10-N11-H25 156°; hydrogen bond N15-H···O3 2.09 Å, 0.84
4: C1-C2-O4-C5 -173°; C2-O4-C5-C6 -173°; O4-C5-C6-C7 175°; C5-C6-C7-C8 -71°; C9-C10-N11-H25 -27°, 1.98

**Cc1ccc(/C=C/CO)cc1**

1: C4-C5-C6-C7 -174°; C6-C7-C8-O9 -119°; C7-C8-O9-H21 53°, 0.00
2: C4-C5-C6-C7 170°; C6-C7-C8-O9 -6°; C7-C8-O9-H21 -62°, 0.60
3: C4-C5-C6-C7 -9°; C6-C7-C8-O9 -1°; C7-C8-O9-H21 178°, 1.12
4: C4-C5-C6-C7 -170°; C6-C7-C8-O9 -125°; C7-C8-O9-H21 -169°, 1.32
5: C4-C5-C6-C7 -168°; C6-C7-C8-O9 -116°; C7-C8-O9-H21 -63°, 1.54

**Cc1ccc(/C=C\CO)cc1**

1: C4-C5-C6-C7 -38°; C6-C7-C8-O9 -137°; C7-C8-O9-H21 61°, 0.00
2: C4-C5-C6-C7 -148°; C6-C7-C8-O9 -89°; C7-C8-O9-H21 -50°, 0.25
3: C4-C5-C6-C7 147°; C6-C7-C8-O9 -148°; C7-C8-O9-H21 178°, 0.76
4: C4-C5-C6-C7 -144°; C6-C7-C8-O9 -98°; C7-C8-O9-H21 -169°, 0.77

**CC#C/C=C\OCNC(C)=O**

1: C4-C5-O6-C7 -169°; C5-O6-C7-N8 73°; O6-C7-N8-C9 -96°; C7-N8-C9-C10 172°, 0.00
2: C4-C5-O6-C7 169°; C5-O6-C7-N8 -72°; O6-C7-N8-C9 97°; C7-N8-C9-C10 -175°, 0.03
3: C4-C5-O6-C7 -3°; C5-O6-C7-N8 -73°; O6-C7-N8-C9 -73°; C7-N8-C9-C10 -12°, 0.65
4: C4-C5-O6-C7 -4°; C5-O6-C7-N8 -74°; O6-C7-N8-C9 155°; C7-N8-C9-C10 -172°, 2.00
5: C4-C5-O6-C7 -2°; C5-O6-C7-N8 -178°; O6-C7-N8-C9 -76°; C7-N8-C9-C10 -14°, 2.84